Isomers of C11H8N2O4 (calculated, isolated molecules, 298.15 K, machine-learned potential, ±1.1 kJ/mol)

isomer: relative enthalpy (kJ/mol)
N#Cc1ccc(COC(=O)/C=C/[N+](=O)[O-])cc1: 0.0
N#Cc1ccc(COC(=O)/C=C\[N+](=O)[O-])cc1: 16.0